**Bond lengths and angles (computed, gas phase, atoms numbered as in the SMILES, hydrogens last)**

c1ccc(Cc2nccc3ccccc23)cc1

bond,length (Å)
C1:C2,1.390
C2:C3,1.392
C3:C4,1.393
C4-C5,1.513
C5-C6,1.507
C6:N7,1.316
N7:C8,1.361
C8:C9,1.365
C9:C10,1.415
C10:C11,1.415
C11:C12,1.371
C12:C13,1.412
C13:C14,1.372
C14:C15,1.416
C4:C16,1.395
C16:C17,1.389
C17:C1,1.392
C15:C6,1.431
C15:C10,1.414

angle,value (degrees)
C2-C1-C17,119.6
C1-C2-C3,120.0
C2-C3-C4,120.8
C3-C4-C5,120.9
C3-C4-C16,118.8
C5-C4-C16,120.3
C4-C5-C6,112.8
C5-C6-N7,116.3
C5-C6-C15,120.9
N7-C6-C15,122.8
C6-N7-C8,118.5
N7-C8-C9,123.8
C8-C9-C10,119.0
C9-C10-C11,122.6

N[C@@](O)(CBr)CCO

bond,length (Å)
N1-C2,1.445
C2-O3,1.422
C2-C4,1.526
C4-Br5,1.942
C2-C6,1.528
C6-C7,1.522
C7-O8,1.414

angle,value (degrees)
N1-C2-O3,108.1
N1-C2-C4,105.7
N1-C2-C6,109.3
O3-C2-C4,109.9
O3-C2-C6,110.0
C4-C2-C6,113.6
C2-C4-Br5,111.9
C2-C6-C7,115.4
C6-C7-O8,113.6

N#CCC(=O)/C=C\OC(F)(F)F

bond,length (Å)
N1#C2,1.156
C2-C3,1.461
C3-C4,1.529
C4=O5,1.211
C4-C6,1.475
C6=C7,1.334
C7-O8,1.370
O8-C9,1.361
C9-F10,1.331
C9-F11,1.312
C9-F12,1.325

angle,value (degrees)
N1-C2-C3,178.7
C2-C3-C4,111.9
C3-C4-O5,119.4
C3-C4-C6,120.6
O5-C4-C6,120.0
C4-C6-C7,128.5
C6-C7-O8,122.2
C7-O8-C9,115.7
O8-C9-F10,111.3
O8-C9-F11,107.5
O8-C9-F12,111.8
F10-C9-F11,109.1
F10-C9-F12,107.5
F11-C9-F12,109.6

O=[N+]([O-])c1ccc(CC(O)(O)CCO)cc1

bond,length (Å)
O1=N2,1.223
N2-O3,1.222
N2-C4,1.468
C4:C5,1.385
C5:C6,1.389
C6:C7,1.396
C7-C8,1.501
C8-C9,1.533
C9-O10,1.401
C9-O11,1.414
C9-C12,1.525
C12-C13,1.514
C13-O14,1.433
C7:C15,1.397
C15:C16,1.387
C16:C4,1.387

angle,value (degrees)
O1-N2-O3,124.7
O1-N2-C4,117.7
O3-N2-C4,117.7
N2-C4-C5,118.8
N2-C4-C16,118.9
C5-C4-C16,122.3
C4-C5-C6,118.3
C5-C6-C7,121.1
C6-C7-C8,120.3
C6-C7-C15,118.9
C8-C7-C15,120.8
C7-C8-C9,112.3
C8-C9-O10,106.5
C8-C9-O11,110.8

O/N=C/[C@@H](O)OB(O)c1cncs1

bond,length (Å)
O1-N2,1.388
N2=C3,1.268
C3-C4,1.502
C4-O5,1.393
C4-O6,1.412
O6-B7,1.378
B7-O8,1.355
B7-C9,1.547
C9:C10,1.373
C10:N11,1.368
N11:C12,1.306
C12:S13,1.713
S13:C9,1.717

angle,value (degrees)
O1-N2-C3,112.0
N2-C3-C4,117.5
C3-C4-O5,112.2
C3-C4-O6,105.7
O5-C4-O6,113.0
C4-O6-B7,121.5
O6-B7-O8,124.2
O6-B7-C9,117.0
O8-B7-C9,118.7
B7-C9-C10,127.9
B7-C9-S13,124.0
C10-C9-S13,108.1
C9-C10-N11,117.0
C10-N11-C12,109.4

O/N=C\[C@@H](O)OB(O)c1cncs1

bond,length (Å)
O1-N2,1.406
N2=C3,1.274
C3-C4,1.512
C4-O5,1.397
C4-O6,1.410
O6-B7,1.379
B7-O8,1.355
B7-C9,1.546
C9:C10,1.373
C10:N11,1.368
N11:C12,1.306
C12:S13,1.713
S13:C9,1.717

angle,value (degrees)
O1-N2-C3,111.7
N2-C3-C4,127.3
C3-C4-O5,113.1
C3-C4-O6,106.8
O5-C4-O6,113.3
C4-O6-B7,121.0
O6-B7-O8,124.0
O6-B7-C9,116.9
O8-B7-C9,119.1
B7-C9-C10,128.2
B7-C9-S13,123.7
C10-C9-S13,108.2
C9-C10-N11,117.0
C10-N11-C12,109.4